**Calculated geometry of NCC/C=C\c1cccc(C(=O)O)c1, C11H13NO2 (isolated molecules, Å, at the energy minimum)**

27
NCC/C=C\c1cccc(C(=O)O)c1
N -0.41 -0.89 -3.50
C -0.62 -1.68 -2.29
C 0.67 -1.73 -1.48
C 0.50 -2.48 -0.19
C 0.36 -1.96 1.04
C 0.33 -0.54 1.41
C 0.88 -0.15 2.64
C 0.88 1.19 3.04
C 0.34 2.16 2.21
C -0.22 1.78 0.99
C -0.82 2.77 0.06
O -1.27 2.49 -1.03
O -0.82 4.02 0.54
C -0.23 0.45 0.61
H -1.22 -0.93 -4.10
H -0.29 0.09 -3.25
H -1.43 -1.31 -1.66
H -0.89 -2.69 -2.59
H 1.01 -0.71 -1.29
H 1.43 -2.21 -2.09
H 0.50 -3.56 -0.27
H 0.30 -2.66 1.87
H 1.30 -0.90 3.29
H 1.32 1.46 3.99
H 0.35 3.20 2.50
H -1.23 4.57 -0.14
H -0.72 0.19 -0.32

Rotational constants (GHz): 0.844, 0.514, 0.328